# Conformers of COc1ccc(C/N=C\CC(C)=O)cc1 (calculated, isolated molecules, atoms numbered as in the SMILES, hydrogens last, from a machine-learned potential, ±0.1 kcal/mol)

conformer	shape	ΔE (kcal/mol)
1	C1-O2-C3-C4 180°; C5-C6-C7-N8 -155°; C6-C7-N8-C9 67°; N8-C9-C10-C11 -106°; C9-C10-C11-C12 147°	0.00
2	C1-O2-C3-C4 -2°; C5-C6-C7-N8 -41°; C6-C7-N8-C9 -77°; N8-C9-C10-C11 123°; C9-C10-C11-C12 -105°	0.19
3	C1-O2-C3-C4 179°; C5-C6-C7-N8 -45°; C6-C7-N8-C9 -78°; N8-C9-C10-C11 124°; C9-C10-C11-C12 -97°	0.22
4	C1-O2-C3-C4 1°; C5-C6-C7-N8 131°; C6-C7-N8-C9 -79°; N8-C9-C10-C11 123°; C9-C10-C11-C12 -62°	0.48
5	C1-O2-C3-C4 -179°; C5-C6-C7-N8 -50°; C6-C7-N8-C9 -87°; N8-C9-C10-C11 -82°; C9-C10-C11-C12 -58°	1.52